Binding of pairs of molecules (calculated, gas phase, best geometry found, against the relaxed molecules far apart, machine-learned potential, ±0.004 eV)

pair,interaction energy (eV)
C=C(C)Cl with Oc1ccccc1 (phenol),-0.220
C/C=C/COC with Oc1ccccc1 (phenol),-0.433